Electron affinities of radicals (computed, gas phase, 298.15 K, machine-learned potential, ±0.02 eV)

radical,anion,electron affinity (eV)
C[Si](C)(C)C([NH])(C#N)CCO,C[Si](C)(C)C([NH-])(C#N)CCO,2.207
C[Si](C)(C)C(N)(C#N)CC[O],C[Si](C)(C)C(N)(C#N)CC[O-],2.748
[CH2]C(=O)N1CCC(c2ccccc2)C1,[CH2-]C(=O)N1CCC(c2ccccc2)C1,1.725